Bonds broken and formed, calculated (gas phase, 298.15 K, bond dissociation enthalpies in kcal/mol, from a machine-learned potential, ±0.5 kcal/mol)

NCc1ccc(N)[nH]1 + ammonia, N → Nc1ccc(N)[nH]1 + methylamine, CN: ΔH 10.9 kcal/mol
  broken: C-C in NCc1ccc(N)[nH]1 104.2, N-H in ammonia, N 107.2
  formed: C-N in Nc1ccc(N)[nH]1 107.8, C-H in methylamine, CN 92.7